# Geometry, computed (gas phase, Å, at the energy minimum)

## CO[C@](O)(CCl)CCC(=O)O, C6H11ClO4

Rotational constants (GHz): 1.443, 0.564, 0.482

22
CO[C@](O)(CCl)CCC(=O)O C6H11ClO4
C -0.193 -0.925 -2.352
O -0.353 -0.031 -1.260
C -0.524 -0.641 0.012
O 0.487 -1.553 0.289
C -1.827 -1.435 -0.014
Cl -2.322 -1.995 1.601
C -0.592 0.520 1.009
C 0.363 1.677 0.745
C 1.813 1.386 0.986
O 2.311 0.299 1.173
O 2.556 2.503 0.969
H 0.185 -0.331 -3.178
H -1.143 -1.372 -2.649
H 0.521 -1.710 -2.109
H 1.249 -1.062 0.633
H -1.701 -2.323 -0.625
H -2.629 -0.816 -0.406
H -1.604 0.927 0.975
H -0.447 0.114 2.008
H 0.101 2.528 1.373
H 0.278 2.015 -0.287
H 3.471 2.228 1.106

## CO[C@](O)(CCl)CSC, C5H11ClO2S

Rotational constants (GHz): 1.703, 0.724, 0.672

20
CO[C@](O)(CCl)CSC C5H11ClO2S
C 1.755 0.637 -1.182
O 0.885 0.079 -0.209
C -0.443 0.530 -0.267
O -1.048 0.211 -1.488
C -0.562 2.050 -0.200
Cl 0.251 2.722 1.230
C -1.160 -0.144 0.902
S -1.454 -1.905 0.651
C 0.146 -2.604 1.102
H 2.033 1.660 -0.918
H 1.302 0.617 -2.172
H 2.649 0.021 -1.182
H -1.236 -0.739 -1.451
H -1.609 2.331 -0.155
H -0.112 2.498 -1.081
H -0.604 0.013 1.823
H -2.149 0.301 1.008
H 0.918 -2.288 0.409
H 0.409 -2.305 2.114
H 0.028 -3.685 1.068

## CO[C@](O)(CCl)Cc1ccc([N+](=O)[O-])cc1, C10H12ClNO4

Rotational constants (GHz): 0.986, 0.210, 0.197

28
CO[C@](O)(CCl)Cc1ccc([N+](=O)[O-])cc1 C10H12ClNO4
C 0.215 3.945 -0.017
O 0.754 2.984 -0.911
C 0.802 1.665 -0.432
O 1.528 1.568 0.760
C 1.456 0.861 -1.548
Cl 3.160 1.335 -1.760
C -0.609 1.137 -0.135
C -0.684 -0.338 0.151
C -1.247 -1.205 -0.786
C -1.316 -2.572 -0.549
C -0.811 -3.057 0.646
N -0.876 -4.499 0.908
O -1.383 -5.208 0.051
O -0.418 -4.904 1.966
C -0.249 -2.225 1.603
C -0.191 -0.863 1.348
H -0.873 3.875 0.037
H 0.637 3.835 0.981
H 0.485 4.915 -0.420
H 2.453 1.735 0.542
H 0.946 1.043 -2.489
H 1.450 -0.196 -1.306
H -1.237 1.384 -0.990
H -0.979 1.694 0.726
H -1.641 -0.809 -1.712
H -1.750 -3.253 -1.263
H 0.128 -2.648 2.520
H 0.252 -0.199 2.075

## CO[C@](O)(CCl)[S@@](C)=O, C4H9ClO3S

Rotational constants (GHz): 1.487, 1.070, 0.800

18
CO[C@](O)(CCl)[S@@](C)=O C4H9ClO3S
C -2.513 -0.249 0.097
O -1.408 -0.707 -0.676
C -0.222 -0.010 -0.520
O -0.322 1.342 -0.721
C 0.756 -0.588 -1.518
Cl 1.152 -2.284 -1.157
S 0.330 -0.163 1.303
C 2.085 0.150 1.100
O -0.222 1.129 1.838
H -2.363 -0.442 1.159
H -3.370 -0.811 -0.256
H -2.681 0.816 -0.057
H -0.436 1.739 0.176
H 0.290 -0.558 -2.499
H 1.677 -0.017 -1.527
H 2.211 1.056 0.511
H 2.569 -0.709 0.642
H 2.466 0.306 2.106

## CO[C@](O)(CCl)SC, C4H9ClO2S

Rotational constants (GHz): 1.890, 1.053, 0.816

17
CO[C@](O)(CCl)SC C4H9ClO2S
C -2.217 -0.559 0.861
O -0.919 -0.225 1.343
C 0.064 -0.093 0.370
O 0.094 -1.150 -0.533
C 1.379 0.068 1.116
Cl 1.897 -1.480 1.851
S -0.248 1.455 -0.561
C 0.767 1.182 -2.024
H -2.858 -0.573 1.737
H -2.573 0.187 0.152
H -2.216 -1.537 0.386
H 0.510 -1.893 -0.076
H 2.166 0.372 0.435
H 1.258 0.791 1.914
H 1.811 1.027 -1.762
H 0.686 2.091 -2.616
H 0.396 0.337 -2.593